Conformers, computed (gas phase, atoms numbered as in the SMILES, hydrogens last, ±0.1 kcal/mol)

C#C[C@H]1CC[C@@H](CC)C[C@H]1C1CC1

conformer,shape,relative energy (kcal/mol)
1,C5-C6-C7-C8 -174°; C9-C10-C11-C12 -85°; C2 on C3 axial; C7 on C6 equatorial; C11 on C10 equatorial,0.00
2,C5-C6-C7-C8 -63°; C9-C10-C11-C12 -85°; C2 on C3 axial; C7 on C6 equatorial; C11 on C10 equatorial,0.02
3,C5-C6-C7-C8 63°; C9-C10-C11-C12 -85°; C2 on C3 axial; C7 on C6 equatorial; C11 on C10 equatorial,0.77
4,C5-C6-C7-C8 -63°; C9-C10-C11-C12 -44°; C2 on C3 axial; C7 on C6 equatorial; C11 on C10 equatorial,2.15
5,C5-C6-C7-C8 -174°; C9-C10-C11-C12 -44°; C2 on C3 axial; C7 on C6 equatorial; C11 on C10 equatorial,2.15

NC(=O)CNC(=O)OCS

conformer,shape,relative energy (kcal/mol)
1,H11-N1-C2-O3 -3°; N1-C2-C4-N5 -64°; C2-C4-N5-C6 82°; C4-N5-C6-O7 -2°; N5-C6-O8-C9 -177°; hydrogen bond N1-H···O7 2.06 Å,0.00
2,H11-N1-C2-O3 -178°; N1-C2-C4-N5 179°; C2-C4-N5-C6 179°; C4-N5-C6-O7 1°; N5-C6-O8-C9 177°,0.50
3,H11-N1-C2-O3 174°; N1-C2-C4-N5 178°; C2-C4-N5-C6 -160°; C4-N5-C6-O7 -7°; N5-C6-O8-C9 -177°,0.56
4,H11-N1-C2-O3 -172°; N1-C2-C4-N5 9°; C2-C4-N5-C6 -99°; C4-N5-C6-O7 6°; N5-C6-O8-C9 -173°,1.11
5,H11-N1-C2-O3 -7°; N1-C2-C4-N5 9°; C2-C4-N5-C6 -110°; C4-N5-C6-O7 10°; N5-C6-O8-C9 178°,1.49

O=[N+]([O-])[C@H]1CC[C@@H](Br)[C@@H]([N+](=O)[O-])C1

conformer,shape,relative energy (kcal/mol)
1,O1-N2-C4-C5 -62°; C7-C9-N10-O11 -55°; N2 on C4 equatorial; Br8 on C7 axial; N10 on C9 equatorial,0.00
2,O1-N2-C4-C5 -170°; C7-C9-N10-O11 53°; N2 on C4 axial; Br8 on C7 equatorial; N10 on C9 axial,3.25
3,O1-N2-C4-C5 -66°; C7-C9-N10-O11 -116°,7.08